## Bond dissociation enthalpy by substituent, calculated (isolated molecules, 298.15 K, machine-learned potential, ±1.9 kJ/mol)

substituent,molecule,product,bond dissociation enthalpy (kJ/mol)
4-nitrophenyl,CC(N)c1ccc([N+](=O)[O-])cc1,C[C](N)c1ccc([N+](=O)[O-])cc1 + [H],326
fluoromethyl,CC(N)CF,C[C](N)CF + [H],381
dimethylamino,CC(N)N(C)C,C[C](N)N(C)C + [H],383
hydroxymethyl,CC(N)CO,C[C](N)CO + [H],388
trifluoromethoxy,CC(N)OC(F)(F)F,C[C](N)OC(F)(F)F + [H],407